# Geometry and vibrations, calculated (isolated molecules, Å, at the energy minimum)

## CC(=O)O[C@@H]1O[C@H]1B(O)O, C4H7BO5

Frequencies (harmonic, cm-1): 45, 63, 76, 93, 117, 163, 217, 317, 386, 401, 509, 538, 567, 610, 638, 674, 712, 784, 852, 916, 959, 1006, 1027, 1059, 1070, 1074, 1151, 1153, 1247, 1258, 1322, 1404, 1412, 1458, 1480, 1487, 1493, 1824, 3068, 3143, 3162, 3185, 3187, 3803, 3856
Zero-point energy: 3.408 eV
Entropy at 298.15 K (vibrations below 60 cm^-1 counted as 60): 429.4 J/(mol K)
Rotational constants (GHz): 3.726, 0.594, 0.551

17
CC(=O)O[C@@H]1O[C@H]1B(O)O
C -0.115 -0.067 -0.274
C -0.203 2.994 1.685
O -0.351 -2.692 -2.072
H -0.699 3.943 1.519
C 0.240 -1.447 0.046
H 0.597 -1.596 1.058
O 1.776 -3.082 -1.119
H 1.871 -3.675 -1.868
O 0.141 0.880 0.719
H -0.544 2.550 2.618
O -1.234 2.291 -0.376
H 0.873 3.136 1.760
H -0.089 0.341 -1.275
O -1.151 -0.957 0.001
C -0.515 2.065 0.556
H -1.166 -2.219 -1.874
B 0.571 -2.463 -1.104

## CC(=O)O[C@@H]1O[C@@H]1C, C5H8O3

Frequencies (harmonic, cm-1): 45, 75, 106, 139, 178, 254, 368, 388, 522, 555, 605, 658, 785, 857, 912, 994, 1001, 1033, 1072, 1118, 1121, 1178, 1191, 1260, 1311, 1383, 1410, 1426, 1479, 1481, 1487, 1501, 1527, 1823, 3053, 3068, 3124, 3134, 3144, 3162, 3185, 3196
Zero-point energy: 3.491 eV
Entropy at 298.15 K (vibrations below 60 cm^-1 counted as 60): 386.9 J/(mol K)
Rotational constants (GHz): 4.521, 1.291, 1.082

16
CC(=O)O[C@@H]1O[C@@H]1C
C -0.756 -1.712 -0.628
H 1.446 -1.440 -0.311
C -2.092 -1.193 -0.199
H 0.473 2.909 0.381
C 0.477 -0.973 -0.410
H -2.844 -1.443 -0.945
H 0.835 2.129 1.914
H -2.064 -0.116 -0.071
H 2.147 2.895 0.976
O 2.458 0.752 -0.413
H -0.672 -2.787 -0.736
O -0.087 -0.989 -1.692
H -2.381 -1.654 0.745
C 1.464 1.051 0.187
C 1.223 2.333 0.920
O 0.374 0.237 0.282

## CC(=O)O[C@@H]1O[C@@H]1CF, C5H7FO3

Frequencies (harmonic, cm-1): 41, 76, 90, 98, 119, 220, 284, 366, 462, 526, 574, 607, 662, 812, 865, 936, 989, 1016, 1072, 1074, 1094, 1110, 1157, 1184, 1254, 1278, 1310, 1364, 1408, 1427, 1481, 1488, 1503, 1517, 1828, 3067, 3068, 3144, 3144, 3159, 3185, 3202
Zero-point energy: 3.302 eV
Entropy at 298.15 K (vibrations below 60 cm^-1 counted as 60): 406.1 J/(mol K)
Rotational constants (GHz): 3.937, 0.822, 0.723

16
CC(=O)O[C@@H]1O[C@@H]1CF
H -0.754 1.592 1.141
C -1.536 0.951 1.537
O 0.448 -0.267 -0.105
C -1.881 -0.128 0.565
O -1.756 0.197 -0.838
H 3.367 -0.409 -1.580
C 2.662 -0.012 -0.859
F -2.660 1.722 1.779
H -2.764 -0.707 0.806
C 1.307 -0.590 -1.118
H -0.919 -1.733 -0.661
H 2.981 -0.239 0.155
O 0.980 -1.242 -2.067
C -0.861 -0.723 -0.284
H 2.607 1.071 -0.957
H -1.220 0.516 2.486

## CC(=O)O[C@@H]1O[C@H]1CF, C5H7FO3

Frequencies (harmonic, cm-1): 42, 70, 88, 94, 126, 199, 328, 357, 447, 452, 551, 606, 671, 860, 888, 910, 998, 1025, 1073, 1073, 1119, 1136, 1162, 1173, 1254, 1262, 1279, 1364, 1410, 1418, 1480, 1487, 1524, 1530, 1827, 3068, 3070, 3127, 3145, 3163, 3186, 3194
Zero-point energy: 3.300 eV
Entropy at 298.15 K (vibrations below 60 cm^-1 counted as 60): 408.1 J/(mol K)
Rotational constants (GHz): 4.395, 0.724, 0.689

16
CC(=O)O[C@@H]1O[C@H]1CF
H 2.746 1.436 -2.544
H -2.829 -1.232 0.796
H -0.138 -0.435 2.089
H 2.831 1.789 -0.804
C -2.142 -1.246 1.640
O -1.202 0.860 0.767
F -1.763 -2.555 1.884
H -2.647 -0.869 2.528
C 2.535 1.055 -1.551
O 0.800 0.133 -0.257
C 1.068 0.797 -1.421
C -0.551 -0.104 -0.022
O 0.215 1.117 -2.200
H -1.097 -0.455 -0.886
C -0.921 -0.433 1.340
H 3.094 0.143 -1.361

## CC(=O)O[C@@H]1O[C@H]1Cc1ccccc1, C11H12O3

Frequencies (harmonic, cm-1): 28, 41, 54, 64, 71, 98, 159, 240, 261, 316, 329, 372, 411, 449, 509, 530, 598, 607, 628, 654, 713, 756, 818, 857, 865, 866, 935, 952, 990, 994, 1010, 1019, 1022, 1051, 1062, 1074, 1106, 1116, 1142, 1174, 1182, 1205, 1222, 1228, 1279, 1283, 1314, 1346, 1369, 1376, 1414, 1480, 1485, 1487, 1493, 1508, 1536, 1633, 1655, 1800, 3043, 3069, 3091, 3144, 3148, 3171, 3171, 3178, 3185, 3187, 3196, 3206
Zero-point energy: 5.705 eV
Entropy at 298.15 K (vibrations below 60 cm^-1 counted as 60): 485.7 J/(mol K)
Rotational constants (GHz): 1.210, 0.397, 0.316

26
CC(=O)O[C@@H]1O[C@H]1Cc1ccccc1
C 2.681 0.849 -1.159
C 0.984 -0.820 -0.831
H 1.793 -0.026 1.803
H -0.354 1.823 0.597
H 0.233 -1.292 -0.210
H 0.591 -2.098 -2.504
C -0.837 0.285 2.048
H 3.264 1.679 -0.783
O -0.301 1.399 2.678
C -2.760 -0.596 1.097
H 3.622 0.871 -3.087
C 1.518 0.741 1.076
H -4.422 0.535 0.415
H 2.153 1.607 1.267
O -2.220 0.407 1.825
H -4.707 -0.340 1.910
H -0.552 -0.687 2.429
C 0.086 1.129 1.305
H -4.646 -1.231 0.367
C 2.133 -0.669 -2.947
H 2.287 -1.024 -3.956
C -4.235 -0.403 0.933
C 1.182 -1.273 -2.131
O -2.111 -1.506 0.651
C 2.882 0.394 -2.459
C 1.736 0.246 -0.332

## CC(=O)O[C@@H]1O[C@@H]1N(C)C, C6H11NO3

Frequencies (harmonic, cm-1): 35, 65, 93, 104, 156, 187, 247, 258, 273, 347, 369, 403, 459, 545, 588, 616, 713, 827, 897, 917, 961, 1013, 1067, 1072, 1074, 1100, 1129, 1156, 1171, 1202, 1248, 1274, 1294, 1336, 1384, 1414, 1442, 1459, 1481, 1487, 1496, 1498, 1505, 1514, 1524, 1804, 2954, 2957, 3041, 3067, 3093, 3094, 3144, 3146, 3148, 3173, 3183
Zero-point energy: 4.724 eV
Entropy at 298.15 K (vibrations below 60 cm^-1 counted as 60): 431.8 J/(mol K)
Rotational constants (GHz): 2.081, 0.981, 0.835

21
CC(=O)O[C@@H]1O[C@@H]1N(C)C
H -0.486 -2.826 1.576
H -0.194 -0.445 -2.658
H 1.382 -0.523 2.190
H 0.366 -2.203 -0.874
C -0.164 3.147 -0.656
H -1.900 -1.784 1.294
H -0.805 -1.443 2.642
C -0.185 -1.302 -0.593
C -0.862 -1.793 1.613
H -0.935 3.535 -1.317
C 0.256 1.782 -1.101
C -0.522 -0.334 -1.633
O -0.820 0.987 -1.286
H -0.589 3.074 0.343
N -0.089 -0.895 0.765
O 1.387 1.410 -1.275
C 1.313 -0.878 1.164
O -1.488 -1.233 -1.179
H 1.870 -0.204 0.518
H 0.698 3.805 -0.646
H 1.769 -1.878 1.114